(LiI)6 clusters by shape (from a machine-learned potential, ±0.4 kcal/mol), calculated

| shape | neighbours per atom | length × width × height (Å) | energy above the lowest (kcal/mol) |
| --- | --- | --- | --- |
| flat sheet | 2.7 | 12.6 × 3.7 × 0.1 | 26.4 |
| block of 2 × 2 × 3 atoms | 3.3 | 5.5 × 3.4 × 3.3 | 1.5 |
| six-sided drum | 3.0 | 5.5 × 4.8 × 3.3 | 0.0 |
| flat ring | 2.0 | 10.2 × 8.9 × 0.1 | 44.4 |

Lowest (Å):
atom,x,y,z
I,-1.607,-2.671,-0.780
Li,1.072,-2.265,-0.645
Li,-1.049,-1.708,1.643
I,1.638,-1.988,1.944
Li,-1.022,-0.566,-2.311
I,1.670,-0.642,-2.673
I,-1.655,0.662,2.699
I,-1.628,2.000,-1.917
Li,-1.057,2.281,0.670
Li,1.036,0.578,2.333
Li,1.061,1.729,-1.622
I,1.624,2.680,0.802